One bond to hydrogen stretched or pressed: calculated positions (Å) and forces (eV/Å, ±0.009); atoms in the order of the SMILES, hydrogens last

molecule	bond	relaxed length (Å)	length (Å)	force on H, away from its neighbour (eV/Å)	energy above the relaxed shape (eV)
O=C(O)C/C=C/C=C/C=C/CCO	O13–H27	0.959	1.054	-3.601	0.194
O=C(O)C=C=CC1CCC1	C8–H15	1.090	1.004	3.661	0.145
CC(=O)O/C=C\C=N\CO	C1–H11	1.088	0.957	6.461	0.371
CS(=O)(=O)/C=C/C(=O)CC1CCC1	C9–H19	1.096	1.008	3.610	0.146
CC(=O)Nc1ccc(B(O)O)[nH]1	C1–H15	1.088	1.414	-4.581	1.010
COC/C=C\CC(N)=O	C1–H11	1.093	1.201	-2.542	0.153
O/C(=C\Cl)CCCl	O1–H8	0.965	1.062	-3.414	0.185

**O=C(O)C/C=C/C=C/C=C/CCO**

Positions:
O1 0.169 -0.195 -5.614
C2 0.731 -1.219 -5.336
O3 0.785 -2.272 -6.179
C4 1.483 -1.502 -4.061
C5 1.193 -0.507 -2.988
C6 0.884 -0.849 -1.729
C7 0.617 0.110 -0.679
C8 0.318 -0.235 0.588
C9 0.045 0.722 1.639
C10 -0.246 0.378 2.902
C11 -0.549 1.351 3.995
C12 -1.987 1.228 4.464
O13 -2.158 2.105 5.567
H14 0.309 -2.004 -6.975
H15 2.544 -1.489 -4.332
H16 1.261 -2.519 -3.740
H17 1.242 0.539 -3.266
H18 0.823 -1.900 -1.461
H19 0.661 1.162 -0.946
H20 0.277 -1.287 0.853
H21 0.086 1.773 1.372
H22 -0.285 -0.677 3.158
H23 -0.371 2.371 3.658
H24 0.098 1.171 4.856
H25 -2.664 1.490 3.646
H26 -2.194 0.193 4.755
H27 -3.164 2.058 5.879

Forces:
O1 -0.021 0.042 0.001
C2 0.013 -0.038 -0.006
O3 -0.008 -0.008 -0.016
C4 0.016 0.008 -0.004
C5 0.006 -0.004 0.021
C6 0.003 0.014 -0.025
C7 -0.005 0.021 -0.006
C8 0.010 0.006 -0.004
C9 0.006 -0.032 -0.007
C10 -0.014 0.026 0.032
C11 -0.007 -0.008 0.020
C12 -0.135 -0.065 -0.051
O13 -3.322 -0.051 1.151
H14 0.012 -0.002 0.016
H15 -0.016 -0.004 0.001
H16 0.004 0.003 0.001
H17 -0.006 -0.009 0.007
H18 0.001 -0.008 0.001
H19 0.001 -0.017 0.007
H20 -0.006 0.006 0.000
H21 0.000 0.020 -0.003
H22 -0.003 -0.011 -0.005
H23 0.009 0.024 -0.011
H24 0.016 0.000 0.008
H25 0.018 -0.013 -0.001
H26 0.007 -0.006 -0.008
H27 3.422 0.109 -1.118

**O=C(O)C=C=CC1CCC1**

Positions:
O1 -4.096 -0.005 -1.470
C2 -2.926 -0.256 -1.320
O3 -2.494 -1.413 -0.776
C4 -1.835 0.661 -1.697
C5 -0.566 0.372 -1.529
C6 0.691 0.085 -1.332
C7 1.417 0.367 -0.054
C8 1.835 -0.839 0.827
C9 1.534 0.036 2.062
C10 0.648 0.924 1.160
H11 -3.293 -1.916 -0.572
H12 -2.155 1.601 -2.125
H13 1.235 -0.415 -2.127
H14 2.293 0.985 -0.262
H15 1.164 -1.580 0.737
H16 2.839 -1.236 0.704
H17 2.423 0.571 2.392
H18 1.068 -0.441 2.919
H19 -0.383 0.569 1.153
H20 0.658 1.999 1.318

Forces:
O1 0.012 -0.007 -0.002
C2 0.002 -0.010 0.007
O3 -0.040 0.006 0.005
C4 -0.035 -0.001 -0.003
C5 0.021 -0.006 -0.001
C6 0.025 -0.026 -0.004
C7 0.063 0.050 -0.027
C8 2.313 2.563 0.295
C9 0.058 0.076 0.019
C10 -0.006 -0.012 0.020
H11 0.032 0.013 -0.012
H12 0.001 0.008 0.004
H13 -0.014 0.016 0.017
H14 -0.018 -0.001 -0.002
H15 -2.445 -2.706 -0.319
H16 0.059 0.044 0.002
H17 -0.014 0.002 0.002
H18 -0.014 -0.016 0.002
H19 0.009 0.013 -0.003
H20 -0.007 -0.005 0.000

**CC(=O)O/C=C\C=N\CO**

Positions:
C1 -1.206 0.192 -3.435
C2 -1.984 0.052 -2.167
O3 -3.177 0.019 -2.059
O4 -1.129 -0.034 -1.101
C5 -1.695 -0.162 0.145
C6 -0.920 -0.221 1.231
C7 0.530 -0.151 1.202
N8 1.208 -0.217 2.281
C9 2.646 -0.152 2.151
O10 3.163 0.855 2.983
H11 -0.625 -0.561 -3.539
H12 -1.892 0.256 -4.271
H13 -0.587 1.086 -3.385
H14 -2.772 -0.209 0.157
H15 -1.396 -0.325 2.196
H16 1.011 -0.042 0.227
H17 2.971 0.091 1.135
H18 3.044 -1.133 2.429
H19 2.731 0.758 3.835

Forces:
C1 -3.720 4.844 0.659
C2 -0.134 0.117 0.014
O3 0.025 -0.018 0.020
O4 0.029 -0.004 -0.026
C5 -0.013 -0.008 0.004
C6 -0.018 0.000 0.036
C7 0.029 -0.012 0.061
N8 -0.044 0.005 -0.046
C9 0.030 0.006 -0.004
O10 -0.007 -0.007 -0.023
H11 3.933 -5.076 -0.710
H12 -0.045 0.083 0.022
H13 -0.083 0.064 0.009
H14 0.004 0.002 -0.003
H15 0.013 0.003 -0.026
H16 0.008 0.002 -0.017
H17 -0.006 0.003 0.016
H18 -0.001 -0.002 0.002
H19 0.002 -0.001 0.013

**CS(=O)(=O)/C=C/C(=O)CC1CCC1**

Positions:
C1 2.598 -0.229 4.295
S2 1.607 1.108 3.711
O3 0.286 0.954 4.243
O4 2.337 2.324 3.918
C5 1.545 0.826 1.978
C6 0.381 0.592 1.375
C7 0.310 0.432 -0.113
O8 1.315 0.423 -0.791
C9 -1.074 0.289 -0.693
C10 -1.089 0.110 -2.190
C11 -2.444 -0.146 -2.886
C12 -1.714 -1.115 -3.841
C13 -0.585 -1.221 -2.791
H14 3.561 -0.205 3.792
H15 2.728 -0.057 5.361
H16 2.077 -1.165 4.117
H17 2.476 0.912 1.433
H18 -0.528 0.536 1.961
H19 -1.518 -0.491 -0.235
H20 -1.650 1.171 -0.388
H21 -0.571 0.942 -2.668
H22 -3.121 -0.688 -2.222
H23 -2.969 0.705 -3.312
H24 -1.369 -0.601 -4.737
H25 -2.229 -2.028 -4.130
H26 -0.768 -2.046 -2.101
H27 0.445 -1.262 -3.132

Forces:
C1 0.036 -0.017 -0.008
S2 0.000 0.042 0.008
O3 0.003 -0.002 0.002
O4 -0.010 -0.024 -0.004
C5 -0.004 -0.008 0.007
C6 -0.006 -0.013 -0.011
C7 0.036 0.066 -0.052
O8 0.001 0.000 0.024
C9 1.474 2.649 -1.487
C10 0.039 0.078 -0.072
C11 0.018 -0.012 0.022
C12 0.024 -0.007 0.008
C13 -0.042 0.019 0.008
H14 -0.014 0.006 0.006
H15 -0.007 0.002 0.011
H16 -0.007 -0.003 -0.006
H17 0.013 0.005 -0.010
H18 0.003 0.001 0.000
H19 -1.600 -2.801 1.621
H20 0.053 0.047 -0.043
H21 -0.005 -0.011 -0.015
H22 -0.004 0.002 -0.010
H23 -0.009 0.006 -0.002
H24 -0.009 -0.005 0.012
H25 -0.002 0.002 -0.004
H26 -0.001 -0.020 0.005
H27 0.024 -0.002 -0.007

**CC(=O)Nc1ccc(B(O)O)[nH]1**

Positions:
C1 -0.008 2.491 -3.033
C2 0.014 1.778 -1.707
O3 0.118 2.381 -0.651
N4 -0.087 0.419 -1.771
C5 -0.075 -0.450 -0.681
C6 -0.159 -1.828 -0.684
C7 -0.103 -2.224 0.672
C8 0.013 -1.091 1.461
B9 0.112 -0.891 2.983
O10 0.204 0.386 3.453
O11 0.114 -1.918 3.888
N12 0.025 -0.015 0.595
H13 -0.794 3.241 -3.007
H14 -0.172 1.825 -3.878
H15 1.225 3.162 -3.201
H16 -0.165 -0.009 -2.675
H17 -0.249 -2.458 -1.553
H18 -0.143 -3.239 1.030
H19 0.261 0.414 4.410
H20 0.051 -2.780 3.477
H21 0.103 0.960 0.836

Forces:
C1 3.264 1.710 -0.397
C2 0.311 0.211 0.004
O3 -0.062 -0.032 0.016
N4 -0.006 0.012 -0.092
C5 -0.007 0.012 0.068
C6 -0.011 -0.035 -0.011
C7 0.009 0.026 -0.026
C8 -0.006 0.015 -0.022
B9 0.005 -0.014 0.026
O10 -0.001 0.002 0.021
O11 -0.001 0.016 -0.010
N12 0.003 -0.019 -0.009
H13 0.248 0.176 -0.034
H14 0.240 0.105 -0.056
H15 -3.993 -2.179 0.539
H16 0.009 -0.009 -0.005
H17 0.002 0.005 0.009
H18 -0.002 -0.013 0.003
H19 0.001 -0.003 -0.023
H20 -0.002 -0.004 -0.004
H21 -0.003 0.017 0.003

**COC/C=C\CC(N)=O**

Positions:
C1 -1.195 1.641 -1.747
O2 -0.742 1.162 -0.497
C3 -1.603 0.145 0.006
C4 -1.100 -0.316 1.339
C5 -0.014 -1.076 1.501
C6 0.877 -1.568 0.400
C7 2.210 -0.826 0.421
N8 2.137 0.459 -0.005
O9 3.241 -1.356 0.787
H10 -1.229 0.836 -2.487
H11 -2.290 2.125 -1.649
H12 -0.494 2.403 -2.077
H13 -1.637 -0.682 -0.713
H14 -2.617 0.545 0.096
H15 -1.641 0.017 2.214
H16 0.292 -1.336 2.508
H17 1.109 -2.621 0.535
H18 0.406 -1.427 -0.573
H19 1.237 0.890 -0.154
H20 2.954 1.029 0.105

Forces:
C1 -2.007 0.870 0.307
O2 -0.141 0.081 -0.144
C3 0.000 -0.029 0.028
C4 0.041 -0.013 -0.015
C5 -0.029 0.007 0.011
C6 -0.013 0.005 -0.014
C7 0.008 -0.003 -0.003
N8 -0.032 -0.019 -0.007
O9 0.010 0.006 0.002
H10 -0.108 0.042 0.036
H11 2.314 -1.027 -0.232
H12 -0.083 0.045 0.026
H13 0.000 0.007 0.001
H14 0.017 0.014 -0.015
H15 -0.008 0.003 0.013
H16 -0.003 -0.001 -0.007
H17 0.003 -0.008 0.005
H18 0.003 0.001 0.006
H19 0.004 0.003 0.000
H20 0.025 0.016 0.004

**O/C(=C\Cl)CCCl**

Positions:
O1 0.536 1.118 1.191
C2 -0.380 0.555 0.368
C3 -1.670 0.410 0.674
Cl4 -2.274 0.960 2.198
C5 0.210 0.105 -0.926
C6 1.307 -0.929 -0.739
Cl7 0.652 -2.453 -0.079
H8 0.050 1.385 2.097
H9 -2.388 -0.053 0.022
H10 0.655 0.971 -1.423
H11 -0.574 -0.291 -1.569
H12 1.772 -1.174 -1.689
H13 2.060 -0.579 -0.042

Forces:
O1 -1.401 0.849 2.798
C2 -0.007 0.091 0.191
C3 -0.019 -0.019 -0.037
Cl4 0.013 0.007 0.010
C5 0.010 -0.011 0.000
C6 -0.017 0.008 -0.017
Cl7 0.002 -0.001 0.002
H8 1.417 -0.922 -2.971
H9 -0.015 -0.006 0.002
H10 0.000 0.002 -0.002
H11 0.007 0.006 0.010
H12 -0.002 -0.004 -0.002
H13 0.013 0.001 0.017